**Effects of one substituent (computed, isolated molecules, 298.15 K, from a machine-learned potential, ±2 kJ/mol)**

**Bond dissociation enthalpy**

substituent	molecule	product	bond dissociation enthalpy (kJ/mol)
dimethylamino	CC(=O)CCCCCN(C)C	[CH2]C(C)=O + [CH2]CCCN(C)C	353
bromo	CC(=O)CCCCCBr	[CH2]C(C)=O + [CH2]CCCBr	352
H	CCCCCC(C)=O	[CH2]CCC + [CH2]C(C)=O	351
methylsulfonyl	CC(=O)CCCCCS(C)(=O)=O	[CH2]C(C)=O + [CH2]CCCS(C)(=O)=O	357
carbamoyl	CC(=O)CCCCCC(N)=O	[CH2]C(C)=O + [CH2]CCCC(N)=O	362

substituent	molecule	product	bond dissociation enthalpy (kJ/mol)
cyclopropyl	O=C(O)COc1cccc(C2CC2)c1	O=C(O)COc1[c]c(C2CC2)ccc1 + [H]	470
hydroxymethyl	O=C(O)COc1cccc(CO)c1	O=C(O)COc1[c]c(CO)ccc1 + [H]	473
methylsulfonyl	CS(=O)(=O)c1cccc(OCC(=O)O)c1	CS(=O)(=O)c1[c]c(OCC(=O)O)ccc1 + [H]	477
acetamido	CC(=O)Nc1cccc(OCC(=O)O)c1	CC(=O)Nc1[c]c(OCC(=O)O)ccc1 + [H]	468
fluoro	O=C(O)COc1cccc(F)c1	O=C(O)COc1[c]c(F)ccc1 + [H]	481

**Deprotonation enthalpy**

substituent	molecule	product	deprotonation enthalpy (kJ/mol)
hydroxy	N#CC1CCN(O)C(=O)C1	N#CC1[CH-]C(=O)N(O)CC1	1478
fluoro	N#CC1CCN(F)C(=O)C1	N#CC1[CH-]C(=O)N(F)CC1	1472
H	N#CC1CCNC(=O)C1	N#CC1[CH-]C(=O)NCC1	1515
benzyl	N#CC1CCN(Cc2ccccc2)C(=O)C1	N#CC1[CH-]C(=O)N(Cc2ccccc2)CC1	1504
chloro	N#CC1CCN(Cl)C(=O)C1	N#CC1[CH-]C(=O)N(Cl)CC1	1478